Computed electron affinities of radicals (isolated molecules, 298.15 K, from a machine-learned potential, ±0.6 kcal/mol)

radical,anion,electron affinity (kcal/mol)
O=C[C]1C=C1,O=C[C-]1C=C1,17.9
CN(C)[CH]C(=O)OCCc1ccccc1,CN(C)[CH-]C(=O)OCCc1ccccc1,29.9
O=C(O)[C]1CCCC(F)C1,O=C(O)[C-]1CCCC(F)C1,42.5
C[CH]C(=O)c1ccccc1,C[CH-]C(=O)c1ccccc1,43.3
CCC1CCC(C[O])C1,CCC1CCC(C[O-])C1,45.4
[CH2]C(=O)NC1CC(S(C)(=O)=O)CCC1=O,[CH2-]C(=O)NC1CC(S(C)(=O)=O)CCC1=O,47.4
C=C[CH]S(=O)(=O)NCOC(C)=O,C=C[CH-]S(=O)(=O)NCOC(C)=O,47.7
CC(=O)N[C]1CC(S(C)(=O)=O)CCC1=O,CC(=O)N[C-]1CC(S(C)(=O)=O)CCC1=O,48.7
CC(=O)NC1C[C](S(C)(=O)=O)CCC1=O,CC(=O)NC1C[C-](S(C)(=O)=O)CCC1=O,51.6
[CH2]C(=O)OCNS(=O)(=O)CC=C,C=CCS(=O)(=O)NCOC([CH2-])=O,57.3
[CH2]S(=O)(=O)C1CCC(=O)C(NC(C)=O)C1,[CH2-]S(=O)(=O)C1CCC(=O)C(NC(C)=O)C1,58.3
CC(=O)NC1CC(S(C)(=O)=O)C[CH]C1=O,CC(=O)NC1CC(S(C)(=O)=O)C[CH-]C1=O,59.7
C=CC(OC(=O)[CH]C(F)F)[Si](C)(C)C,C=CC(OC(=O)[CH-]C(F)F)[Si](C)(C)C,61.4
[C]#CC1CC(N(C)C)CO1,[C-]#CC1CC(N(C)C)CO1,72.9
CC(=O)[N]C1CC(S(C)(=O)=O)CCC1=O,CC(=O)[N-]C1CC(S(C)(=O)=O)CCC1=O,80.2
C=CCS(=O)(=O)[N]COC(C)=O,C=CCS(=O)(=O)[N-]COC(C)=O,82.5
N#Cc1ccc(C[C](C=O)C(=O)O)cc1,N#Cc1ccc(C[C-](C=O)C(=O)O)cc1,83.0
[O]C(=O)C1CCCC(F)C1,O=C([O-])C1CCCC(F)C1,83.6
N#Cc1ccc(CC(C=O)C([O])=O)cc1,N#Cc1ccc(CC(C=O)C(=O)[O-])cc1,101.6